## Reaction enthalpies from bond strengths, computed (isolated molecules, 298.15 K, bond dissociation enthalpies in kcal/mol, ±0.6 kcal/mol)

CCc1cccc2ccc(C(C)C)cc12 + chloromethane (CCl) → methane (C) + CC(C)c1ccc2cccc(CCCl)c2c1; broken H-C in CCc1cccc2ccc(C(C)C)cc12 101.3, C-Cl in chloromethane (CCl) 83.6; formed H-C in methane (C) 104.7, C-Cl in CC(C)c1ccc2cccc(CCCl)c2c1 85.2; ΔH 184.9 - 189.9 = -5.0 kcal/mol